Relaxed molecules, calculated positions (Å). Atoms in the order of the SMILES, hydrogens last

C=CC[C@H](C=C)C[C@@H](C=C)C(=C)C:

Bonds of each atom but hydrogen, with their lengths:
C1: C2 1.333, H14 1.080, H15 1.082
C2: C1 1.333, C3 1.496, H16 1.084
C3: C2 1.496, C4 1.537, H17 1.093, H18 1.094
C4: C3 1.537, C5 1.499, C7 1.532, H19 1.093
C5: C4 1.499, C6 1.333, H20 1.087
C6: C5 1.333, H21 1.081, H22 1.082
C7: C4 1.532, C8 1.535, H23 1.093, H24 1.094
C8: C7 1.535, C9 1.503, C11 1.514, H25 1.092
C9: C8 1.503, C10 1.333, H26 1.086
C10: C9 1.333, H27 1.083, H28 1.081
C11: C8 1.514, C12 1.335, C13 1.502
C12: C11 1.335, H29 1.081, H30 1.083
C13: C11 1.502, H31 1.088, H32 1.091, H33 1.090

Angles: C1–C2–C3 124°, C2–C3–C4 113°, C3–C4–C5 111°, C3–C4–C7 110°, C5–C4–C7 111°, C4–C5–C6 125°, C4–C7–C8 114°, C7–C8–C9 111°, C7–C8–C11 111°, C9–C8–C11 111°, C8–C9–C10 124°, C8–C11–C12 121°, C8–C11–C13 118°, C12–C11–C13 122°

C4 [C@H]: H19, C5, C7 anticlockwise seen from C3
C8 [C@@H]: H25, C9, C11 clockwise seen from C7

atom  x (Å)   y (Å)   z (Å)
C1    -4.384  -0.488  1.281
C2    -3.367  0.372   1.329
C3    -2.424  0.621   0.195
C4    -0.967  0.267   0.533
C5    -0.447  1.148   1.629
C6    -0.053  0.723   2.829
C7    -0.098  0.393   -0.722
C8    1.346   -0.087  -0.520
C9    1.377   -1.563  -0.237
C10   1.912   -2.102  0.858
C11   2.211   0.262   -1.713
C12   3.288   1.037   -1.568
C13   1.814   -0.287  -3.053
H14   -5.032  -0.642  2.131
H15   -4.592  -1.060  0.386
H16   -3.182  0.923   2.244
H17   -2.739  0.037   -0.673
H18   -2.464  1.675   -0.097
H19   -0.936  -0.769  0.881
H20   -0.399  2.210   1.400
H21   0.310   1.411   3.580
H22   -0.086  -0.328  3.085
H23   -0.564  -0.183  -1.526
H24   -0.085  1.438   -1.047
H25   1.762   0.428   0.349
H26   0.923   -2.213  -0.979
H27   2.367   -1.482  1.620
H28   1.912   -3.171  1.017
H29   3.915   1.290   -2.412
H30   3.567   1.431   -0.599
H31   2.549   -0.025  -3.811
H32   0.846   0.106   -3.368
H33   1.726   -1.373  -3.025

CSCSSCc1ccncc1:

Bonds of each atom but hydrogen, with their lengths:
C1: S2 1.802, H13 1.087, H14 1.088, H15 1.087
S2: C1 1.802, C3 1.791
C3: S2 1.791, S4 1.825, H16 1.087, H17 1.088
S4: C3 1.825, S5 2.033
S5: S4 2.033, C6 1.826
C6: S5 1.826, C7 1.494, H18 1.092, H19 1.087
C7: C6 1.494, C8 1.391, C12 1.394
C8: C7 1.391, C9 1.391, H20 1.081
C9: C8 1.391, N10 1.334, H21 1.082
N10: C9 1.334, C11 1.339
C11: N10 1.339, C12 1.387, H22 1.082
C12: C7 1.394, C11 1.387, H23 1.082

Angles: C1–S2–C3 99°, S2–C3–S4 109°, C3–S4–S5 103°, S4–S5–C6 103°, S5–C6–C7 113°, C6–C7–C8 121°, C6–C7–C12 122°, C8–C7–C12 117°, C7–C8–C9 119°, C8–C9–N10 124°, C9–N10–C11 117°, N10–C11–C12 124°, C7–C12–C11 119°

atom  x (Å)   y (Å)   z (Å)
C1    -0.586  -2.224  1.863
S2    -0.068  -3.315  0.526
C3    0.214   -2.096  -0.756
S4    -1.392  -1.613  -1.477
S5    -0.873  -0.197  -2.841
C6    -1.032  1.367   -1.912
C7    -0.142  1.427   -0.714
C8    -0.661  1.306   0.571
C9    0.210   1.312   1.656
N10   1.534   1.426   1.545
C11   2.024   1.554   0.306
C12   1.240   1.559   -0.838
H13   -1.467  -1.655  1.577
H14   0.223   -1.551  2.139
H15   -0.830  -2.862  2.709
H16   0.822   -2.562  -1.527
H17   0.726   -1.223  -0.356
H18   -0.764  2.132   -2.643
H19   -2.075  1.499   -1.634
H20   -1.726  1.201   0.727
H21   -0.175  1.215   2.662
H22   3.099   1.653   0.230
H23   1.700   1.647   -1.813

CS(=O)(=O)[C@H]1C[C@H]1/C=C/C(N)=O:

Bonds of each atom but hydrogen, with their lengths:
C1: S2 1.765, H13 1.087, H14 1.087, H15 1.087
S2: C1 1.765, O3 1.434, O4 1.432, C5 1.760
O3: S2 1.434
O4: S2 1.432
C5: S2 1.760, C6 1.496, C7 1.521, H16 1.081
C6: C5 1.496, C7 1.504, H17 1.079, H18 1.081
C7: C5 1.521, C6 1.504, C8 1.470, H19 1.081
C8: C7 1.470, C9 1.335, H20 1.083
C9: C8 1.335, C10 1.487, H21 1.084
C10: C9 1.487, N11 1.364, O12 1.216
N11: C10 1.364, H22 1.002, H23 1.002
O12: C10 1.216

Angles: C1–S2–O3 108°, C1–S2–O4 108°, C1–S2–C5 104°, O3–S2–O4 120°, O3–S2–C5 108°, O4–S2–C5 107°, S2–C5–C6 118°, S2–C5–C7 123°, C6–C5–C7 60°, C5–C6–C7 61°, C5–C7–C6 59°, C5–C7–C8 122°, C6–C7–C8 121°, C7–C8–C9 123°, C8–C9–C10 120°, C9–C10–N11 115°, C9–C10–O12 123°, N11–C10–O12 122°

C8=C9 E: C7 and C10 on opposite sides

atom  x (Å)   y (Å)   z (Å)
C1    -1.282  -0.979  2.031
S2    -2.077  0.457   1.383
O3    -1.262  1.595   1.695
O4    -3.452  0.423   1.782
C5    -2.043  0.209   -0.359
C6    -1.697  1.382   -1.221
C7    -0.751  0.214   -1.162
C8    0.565   0.347   -0.520
C9    1.640   -0.337  -0.920
C10   2.939   -0.163  -0.217
N11   3.981   -0.842  -0.777
O12   3.066   0.505   0.791
H13   -1.819  -1.861  1.693
H14   -0.244  -0.991  1.708
H15   -1.344  -0.891  3.113
H16   -2.825  -0.464  -0.681
H17   -2.280  1.528   -2.117
H18   -1.388  2.275   -0.697
H19   -0.779  -0.464  -2.004
H20   0.668   1.028   0.316
H21   1.587   -1.026  -1.755
H22   3.902   -1.256  -1.686
H23   4.895   -0.686  -0.396

CN(C)[C@H](CC=O)Cc1ccncc1:

Bonds of each atom but hydrogen, with their lengths:
C1: N2 1.453, H15 1.098, H16 1.088, H17 1.089
N2: C1 1.453, C3 1.450, C4 1.460
C3: N2 1.450, H18 1.089, H19 1.100, H20 1.088
C4: N2 1.460, C5 1.527, C8 1.542, H21 1.095
C5: C4 1.527, C6 1.503, H22 1.091, H23 1.094
C6: C5 1.503, O7 1.207, H24 1.104
O7: C6 1.207
C8: C4 1.542, C9 1.499, H25 1.091, H26 1.091
C9: C8 1.499, C10 1.392, C14 1.395
C10: C9 1.392, C11 1.390, H27 1.081
C11: C10 1.390, N12 1.334, H28 1.082
N12: C11 1.334, C13 1.337
C13: N12 1.337, C14 1.388, H29 1.082
C14: C9 1.395, C13 1.388, H30 1.082

Angles: C1–N2–C3 111°, C1–N2–C4 115°, C3–N2–C4 113°, N2–C4–C5 109°, N2–C4–C8 115°, C5–C4–C8 111°, C4–C5–C6 110°, C5–C6–O7 124°, C4–C8–C9 112°, C8–C9–C10 122°, C8–C9–C14 121°, C10–C9–C14 117°, C9–C10–C11 119°, C10–C11–N12 124°, C11–N12–C13 116°, N12–C13–C14 124°, C9–C14–C13 119°

C4 [C@H]: H21, C5, C8 anticlockwise seen from N2

atom  x (Å)   y (Å)   z (Å)
C1    -1.795  -1.129  2.029
N2    -1.408  -1.471  0.671
C3    -2.560  -1.466  -0.210
C4    -0.288  -0.697  0.143
C5    0.979   -1.046  0.920
C6    1.102   -2.537  1.061
O7    1.322   -3.101  2.105
C8    -0.509  0.828   0.093
C9    0.552   1.517   -0.711
C10   1.599   2.214   -0.115
C11   2.574   2.798   -0.915
N12   2.578   2.736   -2.248
C13   1.570   2.067   -2.817
C14   0.551   1.451   -2.104
H15   -2.227  -0.123  2.116
H16   -0.941  -1.205  2.699
H17   -2.543  -1.845  2.366
H18   -2.253  -1.746  -1.217
H19   -3.071  -0.493  -0.260
H20   -3.281  -2.200  0.145
H21   -0.153  -1.044  -0.887
H22   0.991   -0.595  1.913
H23   1.851   -0.673  0.375
H24   0.987   -3.111  0.125
H25   -0.523  1.228   1.108
H26   -1.484  1.030   -0.354
H27   1.656   2.305   0.961
H28   3.391   3.345   -0.463
H29   1.579   2.027   -3.898
H30   -0.239  0.934   -2.632

N#CC/C=C\CCC(=O)O:

Bonds of each atom but hydrogen, with their lengths:
N1: C2 1.157
C2: N1 1.157, C3 1.466
C3: C2 1.466, C4 1.508, H11 1.088, H12 1.090
C4: C3 1.508, C5 1.336, H13 1.082
C5: C4 1.336, C6 1.500, H14 1.084
C6: C5 1.500, C7 1.538, H15 1.089, H16 1.088
C7: C6 1.538, C8 1.505, H17 1.088, H18 1.088
C8: C7 1.505, O9 1.206, O10 1.340
O9: C8 1.206
O10: C8 1.340, H19 0.967

Angles: N1–C2–C3 177°, C2–C3–C4 110°, C3–C4–C5 126°, C4–C5–C6 128°, C5–C6–C7 112°, C6–C7–C8 109°, C7–C8–O9 123°, C7–C8–O10 114°, O9–C8–O10 123°

C4=C5 Z: C3 and C6 on the same side

atom  x (Å)   y (Å)   z (Å)
N1    3.097   -0.153  0.967
C2    2.456   -0.044  0.010
C3    1.587   0.128   -1.158
C4    0.654   1.292   -0.940
C5    -0.665  1.221   -0.742
C6    -1.514  -0.014  -0.680
C7    -1.697  -0.504  0.766
C8    -0.390  -1.067  1.256
O9    0.173   -1.994  0.728
O10   0.118   -0.405  2.304
H11   1.050   -0.806  -1.307
H12   2.218   0.303   -2.029
H13   1.129   2.264   -0.910
H14   -1.181  2.157   -0.563
H15   -2.495  0.205   -1.100
H16   -1.088  -0.827  -1.264
H17   -2.431  -1.307  0.790
H18   -2.030  0.302   1.417
H19   1.007   -0.754  2.456

OCCC1CCCCC1:

Bonds of each atom but hydrogen, with their lengths:
O1: C2 1.424, H10 0.957
C2: O1 1.424, C3 1.513, H11 1.094, H12 1.092
C3: C2 1.513, C4 1.525, H13 1.095, H14 1.093
C4: C3 1.525, C5 1.528, C9 1.528, H15 1.094
C5: C4 1.528, C6 1.526, H16 1.097, H17 1.091
C6: C5 1.526, C7 1.524, H18 1.094, H19 1.091
C7: C6 1.524, C8 1.525, H20 1.091, H21 1.094
C8: C7 1.525, C9 1.523, H22 1.091, H23 1.094
C9: C4 1.528, C8 1.523, H24 1.096, H25 1.092

Angles: O1–C2–C3 108°, C2–C3–C4 115°, C3–C4–C5 112°, C3–C4–C9 110°, C5–C4–C9 110°, C4–C5–C6 112°, C5–C6–C7 111°, C6–C7–C8 111°, C7–C8–C9 111°, C4–C9–C8 112°

atom  x (Å)   y (Å)   z (Å)
O1    -1.647  1.390   -2.419
C2    -0.246  1.625   -2.322
C3    0.408   0.360   -1.811
C4    -0.105  -0.128  -0.460
C5    0.120   0.894   0.653
C6    -0.349  0.370   2.007
C7    0.326   -0.952  2.354
C8    0.093   -1.982  1.254
C9    0.563   -1.453  -0.095
H10   -2.061  2.176   -2.775
H11   0.168   1.876   -3.303
H12   -0.046  2.462   -1.649
H13   1.487   0.537   -1.745
H14   0.260   -0.428  -2.554
H15   -1.182  -0.299  -0.548
H16   1.190   1.130   0.705
H17   -0.400  1.825   0.421
H18   -1.432  0.221   1.974
H19   -0.155  1.110   2.785
H20   -0.041  -1.327  3.311
H21   1.402   -0.788  2.468
H22   0.605   -2.915  1.493
H23   -0.976  -2.210  1.198
H24   1.648   -1.302  -0.064
H25   0.371   -2.188  -0.880

COC(=O)[C@H]1COC(=O)[C@H]1F:

Bonds of each atom but hydrogen, with their lengths:
C1: O2 1.435, H12 1.087, H13 1.083, H14 1.086
O2: C1 1.435, C3 1.336
C3: O2 1.336, O4 1.202, C5 1.506
O4: C3 1.202
C5: C3 1.506, C6 1.526, C10 1.513, H15 1.091
C6: C5 1.526, O7 1.440, H16 1.085, H17 1.087
O7: C6 1.440, C8 1.351
C8: O7 1.351, O9 1.191, C10 1.531
O9: C8 1.191
C10: C5 1.513, C8 1.531, F11 1.387, H18 1.084
F11: C10 1.387

Angles: C1–O2–C3 114°, O2–C3–O4 125°, O2–C3–C5 111°, O4–C3–C5 125°, C3–C5–C6 114°, C3–C5–C10 114°, C6–C5–C10 102°, C5–C6–O7 105°, C6–O7–C8 111°, O7–C8–O9 124°, O7–C8–C10 109°, O9–C8–C10 127°, C5–C10–C8 102°, C5–C10–F11 110°, C8–C10–F11 107°

atom  x (Å)   y (Å)   z (Å)
C1    -0.491  -0.883  2.914
O2    -0.667  -0.771  1.494
C3    -0.164  0.345   0.960
O4    0.373   1.220   1.585
C5    -0.373  0.365   -0.531
C6    0.294   1.545   -1.231
O7    0.487   1.103   -2.588
C8    0.461   -0.246  -2.664
O9    0.607   -0.856  -3.677
C10   0.231   -0.815  -1.261
F11   1.477   -1.106  -0.726
H12   -1.006  -0.070  3.420
H13   -0.921  -1.840  3.184
H14   0.566   -0.849  3.162
H15   -1.446  0.365   -0.731
H16   -0.321  2.438   -1.259
H17   1.258   1.776   -0.785
H18   -0.362  -1.722  -1.271

CP(C)(=O)Cc1ccc([N+](=O)[O-])cc1:

Bonds of each atom but hydrogen, with their lengths:
C1: P2 1.798, H15 1.089, H16 1.089, H17 1.089
P2: C1 1.798, C3 1.799, O4 1.477, C5 1.822
C3: P2 1.799, H18 1.089, H19 1.088, H20 1.089
O4: P2 1.477
C5: P2 1.822, C6 1.501, H21 1.091, H22 1.093
C6: C5 1.501, C7 1.396, C14 1.399
C7: C6 1.396, C8 1.388, H23 1.082
C8: C7 1.388, C9 1.385, H24 1.078
C9: C8 1.385, N10 1.467, C13 1.387
N10: C9 1.467, O11 1.222, O12 1.222
O11: N10 1.222
O12: N10 1.222
C13: C9 1.387, C14 1.386, H25 1.078
C14: C6 1.399, C13 1.386, H26 1.081

Angles: C1–P2–C3 106°, C1–P2–O4 114°, C1–P2–C5 104°, C3–P2–O4 114°, C3–P2–C5 105°, O4–P2–C5 113°, P2–C5–C6 112°, C5–C6–C7 121°, C5–C6–C14 120°, C7–C6–C14 119°, C6–C7–C8 121°, C7–C8–C9 118°, C8–C9–N10 119°, C8–C9–C13 122°, N10–C9–C13 119°, C9–N10–O11 118°, C9–N10–O12 118°, O11–N10–O12 125°, C9–C13–C14 119°, C6–C14–C13 121°

atom  x (Å)   y (Å)   z (Å)
C1    -1.730  -2.691  2.135
P2    -1.453  -1.486  0.829
C3    -0.713  -2.405  -0.529
O4    -2.655  -0.714  0.453
C5    -0.111  -0.438  1.476
C6    0.372   0.552   0.456
C7    1.663   0.461   -0.067
C8    2.112   1.361   -1.023
C9    1.245   2.352   -1.451
N10   1.713   3.313   -2.456
O11   0.946   4.204   -2.789
O12   2.842   3.164   -2.900
C13   -0.047  2.469   -0.959
C14   -0.480  1.561   -0.005
H15   -0.818  -3.231  2.387
H16   -2.489  -3.398  1.804
H17   -2.102  -2.173  3.018
H18   0.168   -2.958  -0.207
H19   -0.438  -1.707  -1.317
H20   -1.455  -3.100  -0.920
H21   0.709   -1.067  1.826
H22   -0.534  0.077   2.342
H23   2.328   -0.317  0.284
H24   3.108   1.307   -1.432
H25   -0.689  3.254   -1.325
H26   -1.492  1.611   0.371